## Calculated geometry and vibrations of NS(=O)(=O)[C@H]1[C@H]2SCCC[C@@H]2CC[C@H]1C(=O)Nc1ccnc(Cl)n1, C14H19ClN4O3S2 (gas phase, Å, at the energy minimum)

43
NS(=O)(=O)[C@H]1[C@H]2SCCC[C@@H]2CC[C@H]1C(=O)Nc1ccnc(Cl)n1 C14H19ClN4O3S2
N -1.68 -1.85 0.60
S -0.06 -2.14 0.56
O 0.21 -2.53 -0.79
O 0.30 -2.98 1.66
C 0.66 -0.52 0.91
C 2.15 -0.45 0.53
S 3.10 -1.77 1.35
C 4.73 -1.23 0.80
C 4.83 -1.16 -0.72
C 3.87 -0.13 -1.29
C 2.40 -0.40 -0.99
C 1.55 0.69 -1.64
C 0.07 0.63 -1.27
C -0.07 0.66 0.24
C -1.45 0.86 0.85
O -1.61 0.84 2.06
N -2.45 1.16 -0.04
C -3.80 1.36 0.24
C -4.34 1.49 1.52
C -5.71 1.70 1.57
N -6.48 1.78 0.48
C -5.84 1.64 -0.66
Cl -6.80 1.74 -2.09
N -4.55 1.44 -0.86
H -2.08 -2.04 1.51
H -2.14 -2.35 -0.15
H 0.55 -0.44 1.99
H 2.50 0.49 0.96
H 5.42 -1.96 1.21
H 4.96 -0.26 1.25
H 5.85 -0.90 -1.00
H 4.61 -2.15 -1.13
H 4.13 0.86 -0.90
H 3.99 -0.07 -2.37
H 2.12 -1.37 -1.40
H 1.94 1.67 -1.34
H 1.66 0.63 -2.72
H -0.39 -0.26 -1.69
H -0.43 1.50 -1.71
H 0.48 1.54 0.60
H -2.26 1.07 -1.02
H -3.73 1.42 2.40
H -6.21 1.81 2.52

Frequencies (harmonic, cm-1): 14, 30, 43, 51, 81, 85, 105, 132, 151, 159, 164, 170, 187, 213, 235, 252, 259, 270, 299, 307, 322, 328, 366, 391, 406, 413, 436, 448, 463, 465, 493, 507, 517, 551, 578, 634, 640, 667, 682, 686, 701, 714, 746, 781, 791, 824, 830, 872, 875, 886, 892, 905, 914, 936, 958, 995, 999, 1014, 1020, 1037, 1054, 1071, 1084, 1096, 1099, 1108, 1135, 1145, 1167, 1175, 1184, 1215, 1224, 1232, 1244, 1253, 1255, 1267, 1287, 1300, 1319, 1327, 1330, 1338, 1347, 1360, 1373, 1382, 1393, 1395, 1397, 1401, 1414, 1454, 1470, 1484, 1489, 1497, 1506, 1549, 1588, 1612, 1626, 1756, 2986, 2999, 3001, 3006, 3031, 3032, 3035, 3062, 3072, 3082, 3088, 3089, 3094, 3106, 3191, 3269, 3520, 3616, 3634
Zero-point energy: 213.3 kcal/mol
Entropy at 298.15 K (vibrations below 60 cm^-1 counted as 60): 645.8 J/(mol K)
Rotational constants (GHz): 0.490, 0.086, 0.082